# Calculated electron affinities of radicals (isolated molecules, 298.15 K, from a machine-learned potential, ±0.02 eV)

radical	anion	electron affinity (eV)
[C]#CN1CCN([N+](=O)[O-])CC1	[C-]#CN1CCN([N+](=O)[O-])CC1	2.524